Computed electron affinities of radicals (gas phase, 298.15 K, ±2 kJ/mol):

| radical | anion | electron affinity (kJ/mol) |
| --- | --- | --- |
| CC#CCC(C[NH])C1CC1 | CC#CCC(C[NH-])C1CC1 | 84.2 |
| CC(C)(C)c1cnc(C[NH])nc1 | CC(C)(C)c1cnc(C[NH-])nc1 | 92.6 |
| C#CCC[CH]C(C)=O | C#CCC[CH-]C(C)=O | 179.8 |
| O=CC(O)[C](O)C(=O)O | O=CC(O)[C-](O)C(=O)O | 181.6 |
| C#CCCCC([CH2])=O | C#CCCCC([CH2-])=O | 192.6 |
| C=CCNC(=O)OC[S] | C=CCNC(=O)OC[S-] | 229.2 |
| C=CC[N]C(=O)OCS | C=CC[N-]C(=O)OCS | 293.5 |
| [C]#CCCCC(C)=O | [C-]#CCCCC(C)=O | 303.1 |
| [O]C(=O)C(O)C(O)C=O | O=CC(O)C(O)C(=O)[O-] | 441.4 |